Conformers (calculated, isolated molecules, atoms numbered as in the SMILES, hydrogens last, ±0.4 kJ/mol)

C[C@@H]1N[C@H](Br)Sc2nn(C(=O)[C@H](O)c3ncc([N+](=O)[O-])o3)cc21

{"conformer": "1", "shape": "N8-N9-C10-O11 -179°; N9-C10-C12-O13 -173°; C10-C12-O13-H31 -16°; C10-C12-C14-N15 35°; C16-C17-N18-O19 -180°; hydrogen bond O13-H···O11 2.06 Å", "energy_above_the_lowest_kj_per_mol": 0.0}
{"conformer": "2", "shape": "N8-N9-C10-O11 -179°; N9-C10-C12-O13 -173°; C10-C12-O13-H31 -16°; C10-C12-C14-N15 32°; C16-C17-N18-O19 0°; hydrogen bond O13-H···O11 2.06 Å", "energy_above_the_lowest_kj_per_mol": 0.0}
{"conformer": "3", "shape": "N8-N9-C10-O11 -179°; N9-C10-C12-O13 -178°; C10-C12-O13-H31 -6°; C10-C12-C14-N15 -147°; C16-C17-N18-O19 -1°; hydrogen bond O13-H···O11 2.00 Å", "energy_above_the_lowest_kj_per_mol": 3.1}
{"conformer": "4", "shape": "N8-N9-C10-O11 -180°; N9-C10-C12-O13 59°; C10-C12-O13-H31 -66°; C10-C12-C14-N15 -34°; C16-C17-N18-O19 179°; hydrogen bond O13-H···N8 2.10 Å", "energy_above_the_lowest_kj_per_mol": 6.1}
{"conformer": "5", "shape": "N8-N9-C10-O11 180°; N9-C10-C12-O13 55°; C10-C12-O13-H31 -62°; C10-C12-C14-N15 -19°; C16-C17-N18-O19 179°; hydrogen bond O13-H···N8 2.03 Å", "energy_above_the_lowest_kj_per_mol": 6.2}

C=C(C)[C@@H]1C[C@@H]1/C=C/C(C)(C)C

{"conformer": "1", "shape": "C1-C2-C4-C5 -25°; C5-C6-C7-C8 148°; C7-C8-C9-C10 0°", "energy_above_the_lowest_kj_per_mol": 0.0}
{"conformer": "2", "shape": "C1-C2-C4-C5 -26°; C5-C6-C7-C8 1°; C7-C8-C9-C10 -123°", "energy_above_the_lowest_kj_per_mol": 4.8}
{"conformer": "3", "shape": "C1-C2-C4-C5 115°; C5-C6-C7-C8 145°; C7-C8-C9-C10 -122°", "energy_above_the_lowest_kj_per_mol": 8.1}
{"conformer": "4", "shape": "C1-C2-C4-C5 114°; C5-C6-C7-C8 22°; C7-C8-C9-C10 0°", "energy_above_the_lowest_kj_per_mol": 14.5}